Bonds broken and formed, computed (gas phase, 298.15 K, bond dissociation enthalpies in kcal/mol, machine-learned potential, ±0.5 kcal/mol)

C#CCC1OC1NC(C)=O + N → C#CCC1OC1N + CC(N)=O: ΔH 1.1 kcal/mol
  broken: C-N in C#CCC1OC1NC(C)=O 103.2, N-H in N 107.2
  formed: C-N in C#CCC1OC1N 97.7, N-H in CC(N)=O 111.6

CCc1n[nH]nc1Cl + O → OCCc1n[nH]nc1Cl + [H][H]: ΔH 20.5 kcal/mol
  broken: C-H in CCc1n[nH]nc1Cl 102.3, O-H in O 118.6
  formed: C-O in OCCc1n[nH]nc1Cl 96.3, H-H in [H][H] 104.1